## Electron affinities of radicals (calculated, gas phase, 298.15 K, ±2 kJ/mol)

radical,anion,electron affinity (kJ/mol)
[CH2]C(=O)NCS(=O)(=O)NCC(C)C,[CH2-]C(=O)NCS(=O)(=O)NCC(C)C,238.6
CC(=O)[N]CS(=O)(=O)NCC(C)C,CC(=O)[N-]CS(=O)(=O)NCC(C)C,348.8
CC(=O)N[CH]S(=O)(=O)NCC(C)C,CC(=O)N[CH-]S(=O)(=O)NCC(C)C,192.2
CC(=O)NCS(=O)(=O)[N]CC(C)C,CC(=O)NCS(=O)(=O)[N-]CC(C)C,320.4